**Vibrations (computed, isolated molecules, harmonic)**

C#CC(=C)[C@H]1CS[C@H](F)[C@@H]1O, C8H9FOS:

Frequencies (harmonic, cm-1): 46, 93, 108, 122, 194, 238, 262, 298, 331, 356, 371, 421, 468, 512, 564, 615, 635, 659, 689, 737, 758, 811, 843, 883, 912, 938, 998, 1021, 1060, 1100, 1130, 1161, 1219, 1239, 1270, 1290, 1306, 1337, 1353, 1409, 1436, 1450, 1500, 1663, 2156, 3033, 3070, 3073, 3130, 3144, 3168, 3266, 3460, 3812
Zero-point energy: 4.161 eV
Entropy at 298.15 K (vibrations below 60 cm^-1 counted as 60): 432.1 J/(mol K)
Rotational constants (GHz): 1.504, 0.701, 0.551

C#CC(=C)N1C[C@H](CC)[C@]2(/C=N/OCN)COCN[C@H]2[C@H]1Br, C15H23BrN4O2:

Frequencies (harmonic, cm-1): 20, 37, 50, 67, 75, 82, 98, 100, 125, 130, 142, 149, 181, 195, 209, 229, 245, 265, 282, 291, 312, 323, 340, 351, 378, 393, 402, 432, 459, 480, 513, 539, 554, 570, 585, 604, 619, 636, 649, 672, 674, 715, 752, 763, 792, 821, 842, 863, 874, 885, 912, 917, 931, 942, 957, 965, 991, 995, 1016, 1032, 1073, 1077, 1100, 1108, 1120, 1128, 1155, 1157, 1159, 1191, 1197, 1212, 1229, 1261, 1277, 1282, 1295, 1305, 1324, 1339, 1347, 1351, 1367, 1377, 1380, 1384, 1394, 1397, 1405, 1414, 1417, 1420, 1439, 1447, 1491, 1494, 1500, 1501, 1503, 1510, 1512, 1529, 1646, 1672, 1676, 2167, 3001, 3003, 3009, 3036, 3040, 3044, 3053, 3078, 3086, 3104, 3111, 3124, 3144, 3145, 3149, 3150, 3150, 3181, 3279, 3458, 3520, 3523, 3608
Zero-point energy: 10.300 eV
Entropy at 298.15 K (vibrations below 60 cm^-1 counted as 60): 655.1 J/(mol K)
Rotational constants (GHz): 0.249, 0.206, 0.192

C#CC(=C)N1C[C@H](CC)[C@]2(/C=N\OCN)COCN[C@@H]2[C@@H]1Br, C15H23BrN4O2:

Frequencies (harmonic, cm-1): 25, 33, 43, 53, 54, 82, 90, 99, 127, 132, 140, 146, 174, 185, 194, 220, 239, 252, 259, 283, 307, 317, 351, 368, 378, 390, 406, 438, 456, 469, 512, 532, 545, 574, 596, 610, 617, 638, 652, 674, 700, 712, 728, 746, 781, 799, 818, 841, 844, 867, 902, 934, 938, 941, 949, 956, 974, 994, 1008, 1036, 1049, 1092, 1101, 1104, 1117, 1142, 1162, 1166, 1177, 1182, 1193, 1207, 1236, 1253, 1258, 1280, 1298, 1301, 1339, 1343, 1354, 1359, 1367, 1370, 1383, 1385, 1390, 1394, 1413, 1414, 1417, 1422, 1438, 1459, 1482, 1493, 1503, 1507, 1513, 1516, 1522, 1531, 1645, 1669, 1678, 2168, 2971, 2986, 2999, 3009, 3032, 3053, 3070, 3073, 3092, 3112, 3118, 3127, 3128, 3139, 3145, 3147, 3156, 3182, 3282, 3460, 3534, 3543, 3624
Zero-point energy: 10.285 eV
Entropy at 298.15 K (vibrations below 60 cm^-1 counted as 60): 662.6 J/(mol K)
Rotational constants (GHz): 0.318, 0.179, 0.144